# Acidities of COC(=O)CC(C)CC(=O)OC (calculated, gas phase, 298.15 K, ±0.02 eV)

ion formed: atom; deprotonation enthalpy (eV)
- COC(=O)[CH-]C(C)CC(=O)OC: C; 15.871